# Computed conformers (gas phase, atoms numbered as in the SMILES, hydrogens last, ±0.4 kJ/mol)

## C#Cc1cccc(/C=C\CC(C)=O)c1

conformer: shape, energy above the lowest (kJ/mol)
1: C6-C7-C8-C9 38°; C8-C9-C10-C11 -104°; C9-C10-C11-C12 -76°, 0.00
2: C6-C7-C8-C9 136°; C8-C9-C10-C11 103°; C9-C10-C11-C12 -169°, 1.24
3: C6-C7-C8-C9 -136°; C8-C9-C10-C11 -103°; C9-C10-C11-C12 -164°, 1.49
4: C6-C7-C8-C9 -144°; C8-C9-C10-C11 -103°; C9-C10-C11-C12 -72°, 1.87
5: C6-C7-C8-C9 -52°; C8-C9-C10-C11 -109°; C9-C10-C11-C12 86°, 3.13

## CC(=O)O[C@]12CCC[C@H]1C2

1: C1-C2-O4-C5 -180°; C2-O4-C5-C6 73°, 0.00
2: C1-C2-O4-C5 -179°; C2-O4-C5-C6 -75°, 0.60
3: C1-C2-O4-C5 180°; C2-O4-C5-C6 67°, 12.84
4: C1-C2-O4-C5 -179°; C2-O4-C5-C6 -73°, 15.57
5: C1-C2-O4-C5 180°; C2-O4-C5-C6 171°, 25.25

## C#Cc1cc(C(F)(F)F)c2c(C(=O)n3ncc(Cl)n3)cnnc2c1

1: C4-C5-C6-F7 -27°; C10-C11-C12-O13 -125°; C11-C12-N14-N15 -173°, 0.00
2: C4-C5-C6-F7 26°; C10-C11-C12-O13 123°; C11-C12-N14-N15 -9°, 0.49
3: C4-C5-C6-F7 -138°; C10-C11-C12-O13 68°; C11-C12-N14-N15 11°, 1.61
4: C4-C5-C6-F7 -12°; C10-C11-C12-O13 80°; C11-C12-N14-N15 11°, 1.83
5: C4-C5-C6-F7 10°; C10-C11-C12-O13 -83°; C11-C12-N14-N15 177°, 2.03

## C=C[C@H](Br)C[C@H](C=C)c1ccc(C#N)cc1

1: C1-C2-C3-Br4 -116°; C2-C3-C5-C6 -178°; C3-C5-C6-C7 -180°; C5-C6-C7-C8 -3°; C5-C6-C9-C10 -106°, 0.00
2: C1-C2-C3-Br4 121°; C2-C3-C5-C6 -177°; C3-C5-C6-C7 178°; C5-C6-C7-C8 113°; C5-C6-C9-C10 -117°, 4.37
3: C1-C2-C3-Br4 -116°; C2-C3-C5-C6 -66°; C3-C5-C6-C7 -66°; C5-C6-C7-C8 118°; C5-C6-C9-C10 -129°, 4.67
4: C1-C2-C3-Br4 -112°; C2-C3-C5-C6 -72°; C3-C5-C6-C7 -166°; C5-C6-C7-C8 -129°; C5-C6-C9-C10 -128°, 10.15
5: C1-C2-C3-Br4 -111°; C2-C3-C5-C6 -70°; C3-C5-C6-C7 -168°; C5-C6-C7-C8 116°; C5-C6-C9-C10 54°, 11.01

## O=C(OCBr)[C@H](O)C1CC1

1: O1-C2-O3-C4 6°; C2-O3-C4-Br5 84°; O1-C2-C6-O7 23°; C2-C6-O7-H14 -25°; C2-C6-C8-C9 -157°; hydrogen bond O7-H···O1 2.17 Å, 0.00
2: O1-C2-O3-C4 -2°; C2-O3-C4-Br5 -85°; O1-C2-C6-O7 6°; C2-C6-O7-H14 -1°; C2-C6-C8-C9 -89°; hydrogen bond O7-H···O1 2.07 Å, 1.40
3: O1-C2-O3-C4 2°; C2-O3-C4-Br5 170°; O1-C2-C6-O7 7°; C2-C6-O7-H14 -5°; C2-C6-C8-C9 79°; hydrogen bond O7-H···O1 2.06 Å, 5.36
4: O1-C2-O3-C4 -5°; C2-O3-C4-Br5 -85°; O1-C2-C6-O7 -143°; C2-C6-O7-H14 -59°; C2-C6-C8-C9 -151°, 7.31
5: O1-C2-O3-C4 2°; C2-O3-C4-Br5 177°; O1-C2-C6-O7 17°; C2-C6-O7-H14 -17°; C2-C6-C8-C9 -157°; hydrogen bond O7-H···O1 2.11 Å, 8.86

## c1ccc(CCCCOc2ccccc2)cc1

1: C3-C4-C5-C6 -123°; C4-C5-C6-C7 66°; C5-C6-C7-C8 -72°; C6-C7-C8-O9 -57°; C7-C8-O9-C10 168°, 0.00
2: C3-C4-C5-C6 -62°; C4-C5-C6-C7 -57°; C5-C6-C7-C8 -57°; C6-C7-C8-O9 -55°; C7-C8-O9-C10 177°, 1.56
3: C3-C4-C5-C6 -101°; C4-C5-C6-C7 178°; C5-C6-C7-C8 56°; C6-C7-C8-O9 55°; C7-C8-O9-C10 -175°, 3.45
4: C3-C4-C5-C6 -89°; C4-C5-C6-C7 -180°; C5-C6-C7-C8 -180°; C6-C7-C8-O9 180°; C7-C8-O9-C10 -180°, 3.57